Relaxed molecules: calculated positions (Å); atoms in the order of the SMILES, hydrogens last

Positions:
C1 -2.569 -0.804 0.296
S2 -1.406 -1.376 -0.907
O3 -1.752 -0.774 -2.173
O4 -1.350 -2.804 -0.801
C5 0.202 -0.750 -0.425
C6 0.432 -0.840 1.081
C7 1.917 -0.651 1.379
C8 2.516 0.463 0.570
C9 1.909 1.025 -0.480
C10 0.536 0.649 -0.969
B11 -0.527 1.799 -0.609
O12 -1.704 1.924 -1.266
O13 -0.293 2.692 0.390
H14 -2.587 0.282 0.322
H15 -3.527 -1.185 -0.055
H16 -2.328 -1.234 1.263
H17 0.846 -1.483 -0.921
H18 0.092 -1.803 1.463
H19 -0.144 -0.056 1.580
H20 2.059 -0.457 2.443
H21 2.458 -1.578 1.166
H22 3.509 0.798 0.845
H23 2.413 1.820 -1.015
H24 0.564 0.577 -2.060
H25 -1.836 1.209 -1.901
H26 0.569 2.556 0.790

Bonds of each atom but hydrogen, with their lengths:
C1: S2 1.768, H14 1.086, H15 1.089, H16 1.085
S2: C1 1.768, O3 1.444, O4 1.433, C5 1.792
O3: S2 1.444
O4: S2 1.433
C5: S2 1.792, C6 1.526, C10 1.538, H17 1.095
C6: C5 1.526, C7 1.526, H18 1.090, H19 1.093
C7: C6 1.526, C8 1.501, H20 1.091, H21 1.094
C8: C7 1.501, C9 1.337, H22 1.083
C9: C8 1.337, C10 1.505, H23 1.083
C10: C5 1.538, C9 1.505, B11 1.607, H24 1.094
B11: C10 1.607, O12 1.354, O13 1.360
O12: B11 1.354, H25 0.965
O13: B11 1.360, H26 0.960

Double bonds: S2=O3, S2=O4, C8=C9

SMILES: CS(=O)(=O)[C@@H]1CCC=C[C@@H]1B(O)O

Positions:
Si1 -1.934 0.985 -3.433
C2 -0.923 0.833 -1.881
C3 -0.812 -0.260 -0.989
C4 0.066 0.150 -0.006
C5 0.576 -0.520 1.174
C6 1.457 -0.053 2.117
C7 1.725 -1.000 3.140
C8 1.042 -2.168 2.958
S9 0.075 -2.124 1.547
N10 0.423 1.414 -0.342
N11 -0.157 1.851 -1.469
H12 -1.067 1.212 -4.603
H13 -2.896 2.096 -3.325
H14 -2.671 -0.282 -3.612
H15 -1.306 -1.214 -1.055
H16 1.903 0.930 2.087
H17 2.392 -0.823 3.969
H18 1.057 -3.052 3.573
H19 1.052 2.023 0.149

Bonds of each atom but hydrogen, with their lengths:
Si1: C2 1.858, H12 1.474, H13 1.474, H14 1.477
C2: Si1 1.858, C3 1.415, N11 1.339
C3: C2 1.415, C4 1.380, H15 1.076
C4: C3 1.380, C5 1.450, N10 1.356
C5: C4 1.450, C6 1.372, S9 1.721
C6: C5 1.372, C7 1.420, H16 1.080
C7: C6 1.420, C8 1.365, H17 1.079
C8: C7 1.365, S9 1.711, H18 1.077
S9: C5 1.721, C8 1.711
N10: C4 1.356, N11 1.341, H19 1.004
N11: C2 1.339, N10 1.341

Aromatic bonds: C2:C3, C2:N11, C3:C4, C4:N10, C5:C6, C5:S9, C6:C7, C7:C8, C8:S9, N10:N11

SMILES: [SiH3]c1cc(-c2cccs2)[nH]n1

Positions:
N1 -0.156 1.634 -3.014
C2 1.116 0.978 -2.754
C3 1.024 -0.484 -2.289
C4 0.268 -0.584 -1.011
N5 -0.935 -0.959 -0.821
O6 -1.541 -1.340 -2.042
O7 0.997 -0.154 0.052
C8 0.371 -0.131 1.297
C9 -0.159 1.064 1.754
C10 -0.713 1.111 3.028
C11 -0.731 -0.029 3.826
C12 -0.191 -1.218 3.349
C13 0.366 -1.276 2.078
H14 -0.723 1.637 -2.175
H15 -0.685 1.105 -3.697
H16 1.711 1.010 -3.666
H17 1.652 1.557 -2.002
H18 2.028 -0.879 -2.121
H19 0.528 -1.088 -3.044
H20 -2.397 -1.648 -1.739
H21 -0.130 1.937 1.118
H22 -1.127 2.038 3.397
H23 -1.163 0.012 4.816
H24 -0.200 -2.104 3.968
H25 0.790 -2.189 1.688

Bonds of each atom but hydrogen, with their lengths:
N1: C2 1.455, H14 1.013, H15 1.013
C2: N1 1.455, C3 1.537, H16 1.089, H17 1.090
C3: C2 1.537, C4 1.488, H18 1.092, H19 1.087
C4: C3 1.488, N5 1.274, O7 1.359
N5: C4 1.274, O6 1.415
O6: N5 1.415, H20 0.959
O7: C4 1.359, C8 1.394
C8: O7 1.394, C9 1.385, C13 1.386
C9: C8 1.385, C10 1.390, H21 1.080
C10: C9 1.390, C11 1.392, H22 1.080
C11: C10 1.392, C12 1.390, H23 1.081
C12: C11 1.390, C13 1.389, H24 1.081
C13: C8 1.386, C12 1.389, H25 1.080

Double bond: C4=N5
Aromatic bonds: C8:C9, C8:C13, C9:C10, C10:C11, C11:C12, C12:C13

C4=N5 E: O7 and O6 on opposite sides

SMILES: NCC/C(=N\O)Oc1ccccc1

Positions:
C1 -3.035 0.473 -0.671
S2 -1.621 1.285 0.005
O3 -1.421 2.504 -0.722
O4 -1.769 1.316 1.433
C5 -0.307 0.195 -0.370
C6 -0.087 -1.011 0.504
C7 0.840 0.156 0.604
C8 2.212 0.074 0.032
C9 3.069 -1.085 0.268
O10 2.397 -0.910 -0.985
H11 -2.899 0.360 -1.743
H12 -3.160 -0.488 -0.182
H13 -3.883 1.122 -0.463
H14 -0.077 0.125 -1.424
H15 0.267 -1.894 -0.006
H16 -0.775 -1.154 1.324
H17 0.729 0.779 1.481
H18 2.685 1.025 -0.186
H19 2.690 -1.898 0.875
H20 4.145 -0.977 0.225

Bonds of each atom but hydrogen, with their lengths:
C1: S2 1.765, H11 1.086, H12 1.085, H13 1.088
S2: C1 1.765, O3 1.433, O4 1.436, C5 1.748
O3: S2 1.433
O4: S2 1.436
C5: S2 1.748, C6 1.506, C7 1.505, H14 1.081
C6: C5 1.506, C7 1.494, H15 1.079, H16 1.080
C7: C5 1.505, C6 1.494, C8 1.489, H17 1.081
C8: C7 1.489, C9 1.461, O10 1.427, H18 1.084
C9: C8 1.461, O10 1.433, H19 1.083, H20 1.082
O10: C8 1.427, C9 1.433

Double bonds: S2=O3, S2=O4

SMILES: CS(=O)(=O)[C@@H]1C[C@H]1[C@H]1CO1